## Calculated dissociation curves (isolated molecules, molecules kept rigid in the shapes that they have in contact, zero with the same shapes far apart, from a machine-learned potential, ±0.1 kcal/mol)

### CC(=O)[C@@H]1C=N1 and formaldehyde (C=O), C···O

distance (Å)  interaction energy (kcal/mol)
2.58          -3.6
2.78          -5.7
2.98          -6.2
3.18          -5.9
3.38          -5.3
3.68          -4.4
3.98          -3.5
4.48          -2.4
4.98          -1.7
5.98          -0.9
6.98          -0.6
8.98          -0.2

### NNC(N)=O and ethanol (CCO), O···H

distance (Å)  interaction energy (kcal/mol)
1.44          -4.9
1.64          -10.7
1.84          -11.9
2.04          -11.2
2.24          -9.8
2.54          -7.5
2.84          -5.5
3.34          -3.3
3.84          -2.0
4.84          -0.9
5.84          -0.5
7.84          -0.2

### [C-]#[N+]CN and acetaldehyde (CC=O), N···O

distance (Å)  interaction energy (kcal/mol)
2.63          -3.6
2.83          -6.3
3.03          -6.9
3.23          -6.6
3.43          -5.9
3.73          -4.7
4.03          -3.7
4.53          -2.5
5.03          -1.7
6.03          -0.8
7.03          -0.5
9.03          -0.2